Calculated conformers of CS[C@](N)(O)CP(C)C (gas phase, atoms numbered as in the SMILES, hydrogens last, machine-learned potential, ±0.1 kcal/mol)

conformer: shape | energy above the lowest (kcal/mol)
- 1: C1-S2-C3-N4 -61°; S2-C3-N4-H13 -60°; S2-C3-O5-H15 -72°; S2-C3-C6-P7 63°; C3-C6-P7-C8 -101° | 0.00
- 2: C1-S2-C3-N4 179°; S2-C3-N4-H13 171°; S2-C3-O5-H15 66°; S2-C3-C6-P7 -178°; C3-C6-P7-C8 -92° | 0.70
- 3: C1-S2-C3-N4 172°; S2-C3-N4-H13 60°; S2-C3-O5-H15 -172°; S2-C3-C6-P7 176°; C3-C6-P7-C8 -164° | 0.81
- 4: C1-S2-C3-N4 172°; S2-C3-N4-H13 -47°; S2-C3-O5-H15 159°; S2-C3-C6-P7 -61°; C3-C6-P7-C8 -161° | 0.93
- 5: C1-S2-C3-N4 176°; S2-C3-N4-H13 -178°; S2-C3-O5-H15 61°; S2-C3-C6-P7 -63°; C3-C6-P7-C8 -160° | 1.13